## Calculated bond dissociation enthalpy by substituent (gas phase, 298.15 K, ±0.02 eV)

substituent,molecule,product,bond dissociation enthalpy (eV)
tert-butyl,CC(CC(C)(C)C)CC(F)(F)F,[CH3] + CC(C)(C)C[CH]CC(F)(F)F,3.701
bromo,CC(CBr)CC(F)(F)F,[CH3] + FC(F)(F)C[CH]CBr,3.743
methylthio,CSCC(C)CC(F)(F)F,CSC[CH]CC(F)(F)F + [CH3],3.755
benzyl,CC(CCc1ccccc1)CC(F)(F)F,[CH3] + FC(F)(F)C[CH]CCc1ccccc1,3.776
hydroxymethyl,CC(CCO)CC(F)(F)F,[CH3] + OCC[CH]CC(F)(F)F,3.786
ethyl,CCCC(C)CC(F)(F)F,CCC[CH]CC(F)(F)F + [CH3],3.791
isopropyl,CC(C)CC(C)CC(F)(F)F,CC(C)C[CH]CC(F)(F)F + [CH3],3.799
methyl,CCC(C)CC(F)(F)F,CC[CH]CC(F)(F)F + [CH3],3.799
mercapto,CC(CS)CC(F)(F)F,[CH3] + FC(F)(F)C[CH]CS,3.803
cyclopropyl,CC(CC1CC1)CC(F)(F)F,[CH3] + FC(F)(F)C[CH]CC1CC1,3.814
acetyl,CC(=O)CC(C)CC(F)(F)F,CC(=O)C[CH]CC(F)(F)F + [CH3],3.840
acetamido,CC(=O)NCC(C)CC(F)(F)F,CC(=O)NC[CH]CC(F)(F)F + [CH3],3.850
carboxy,CC(CC(=O)O)CC(F)(F)F,[CH3] + O=C(O)C[CH]CC(F)(F)F,3.851
methoxycarbonyl,COC(=O)CC(C)CC(F)(F)F,COC(=O)C[CH]CC(F)(F)F + [CH3],3.852
carbamoyl,CC(CC(N)=O)CC(F)(F)F,[CH3] + NC(=O)C[CH]CC(F)(F)F,3.854
nitro,CC(C[N+](=O)[O-])CC(F)(F)F,[CH3] + O=[N+]([O-])C[CH]CC(F)(F)F,3.861
amino,CC(CN)CC(F)(F)F,[CH3] + NC[CH]CC(F)(F)F,3.874
fluoro,CC(CF)CC(F)(F)F,[CH3] + FC[CH]CC(F)(F)F,3.881
ethynyl,C#CCC(C)CC(F)(F)F,C#CC[CH]CC(F)(F)F + [CH3],3.885
cyano,CC(CC#N)CC(F)(F)F,[CH3] + N#CC[CH]CC(F)(F)F,3.912